Relaxed molecules: calculated positions (pm); atoms in the order of the SMILES, hydrogens last

# C=C[C@H]1C=C[C@@H](OC(C)=O)C=C1

{"atoms": ["C", "C", "C", "C", "C", "C", "O", "C", "C", "O", "C", "C", "H", "H", "H", "H", "H", "H", "H", "H", "H", "H", "H", "H"],
 "positions": [[-292.5, 7.9, 296.6], [-201.2, 22.8, 201.0], [-147.7, -89.7, 115.9], [-182.2, -65.0, -28.1], [-91.9, -52.1, -125.1], [54.9, -64.6, -102.4], [113.3, 62.2, -144.1], [243.6, 57.9, -177.6], [293.1, 193.8, -217.0], [310.3, -42.5, -174.8], [91.0, -92.7, 39.9], [0.2, -104.5, 136.8], [-327.7, 92.1, 354.3], [-334.5, -89.3, 319.7], [-160.3, 120.9, 179.5], [-197.3, -181.7, 148.7], [-287.6, -55.5, -51.3], [-123.2, -32.2, -226.9], [97.8, -141.0, -167.3], [290.2, 259.4, -130.3], [394.8, 185.8, -253.9], [228.2, 236.7, -293.0], [196.3, -104.2, 61.1], [32.4, -124.9, 238.1]]}

Double bonds: C1=C2, C4=C5, C8=O10, C11=C12

C6 [C@@H]: H19, O7, C11 clockwise seen from C5

# C/C=C/[C@@H]1C[C@@H]1OC(C)=O

{"atoms": ["C", "C", "C", "C", "C", "C", "O", "C", "C", "O", "H", "H", "H", "H", "H", "H", "H", "H", "H", "H", "H", "H"],
 "positions": [[87.5, -310.2, -68.9], [139.8, -179.1, -19.5], [66.7, -88.6, 45.8], [119.4, 40.5, 93.4], [59.5, 104.0, 217.8], [34.1, 163.8, 84.5], [-97.8, 149.2, 36.6], [-111.0, 164.4, -97.3], [-252.7, 140.1, -139.3], [-20.0, 194.2, -169.8], [96.8, -317.4, -177.3], [-17.4, -322.7, -42.7], [143.6, -393.4, -26.3], [244.3, -157.3, -39.2], [-38.0, -109.0, 65.7], [225.1, 56.3, 76.5], [124.5, 156.3, 286.2], [-23.0, 50.9, 263.0], [80.7, 256.9, 56.2], [-319.3, 207.1, -85.3], [-280.9, 38.1, -114.2], [-261.8, 155.9, -246.2]]}

Double bonds: C2=C3, C8=O10

C2=C3 E: C1 and C4 on opposite sides

# S/C=C/CCl

{"atoms": ["S", "C", "C", "C", "Cl", "H", "H", "H", "H", "H"],
 "positions": [[-108.1, 29.4, -246.8], [-77.9, -15.2, -80.6], [23.0, 24.9, -2.9], [35.8, -19.6, 138.2], [184.3, -118.7, 161.3], [-1.3, 108.7, -261.2], [-153.1, -83.1, -42.2], [99.5, 91.3, -41.0], [-48.1, -81.6, 168.4], [45.9, 64.0, 206.7]]}

Double bond: C2=C3

C2=C3 E: S1 and C4 on opposite sides

# C=CC/C=N/C(=O)CP(C)C

{"atoms": ["C", "C", "C", "C", "N", "C", "O", "C", "P", "C", "C", "H", "H", "H", "H", "H", "H", "H", "H", "H", "H", "H", "H", "H", "H"],
 "positions": [[-360.7, 24.1, 334.2], [-242.3, -11.4, 284.4], [-223.2, -75.3, 149.8], [-148.4, 15.7, 57.8], [-31.2, -11.7, 16.6], [27.1, 81.0, -73.7], [-31.0, 119.4, -173.0], [168.4, 116.3, -40.8], [295.1, 12.3, -130.2], [248.8, 46.5, -304.2], [223.8, -156.0, -112.9], [-369.0, 70.4, 431.3], [-452.1, 7.0, 279.0], [-152.3, 7.1, 341.7], [-167.4, -168.5, 158.7], [-320.9, -96.7, 105.9], [-197.9, 108.7, 28.5], [187.2, 105.0, 65.9], [187.5, 219.3, -70.6], [306.7, -20.2, -368.1], [275.4, 149.1, -329.9], [142.6, 31.9, -323.1], [220.7, -184.4, -7.8], [289.6, -225.4, -165.3], [123.3, -164.2, -154.2]]}

Double bonds: C1=C2, C4=N5, C6=O7

C4=N5 E: C3 and C6 on opposite sides

# C=CCCNC(=O)[C@@H](N)[S@@](C)=O

{"atoms": ["C", "C", "C", "C", "N", "C", "O", "C", "N", "S", "C", "O", "H", "H", "H", "H", "H", "H", "H", "H", "H", "H", "H", "H", "H", "H"],
 "positions": [[-321.8, 146.6, -61.8], [-259.9, 82.0, -160.5], [-210.8, -58.8, -150.8], [-59.0, -68.9, -165.4], [11.2, 3.7, -61.3], [21.9, -46.1, 62.6], [-25.5, -153.1, 98.5], [98.8, 41.4, 161.9], [121.6, -28.7, 284.9], [263.1, 94.2, 96.1], [324.2, -69.2, 54.4], [238.2, 166.0, -32.5], [-355.0, 248.8, -73.1], [-341.3, 97.9, 32.9], [-241.5, 133.8, -254.1], [-255.7, -119.7, -229.7], [-239.8, -102.4, -55.3], [-27.0, -27.6, -260.9], [-29.3, -173.8, -161.6], [68.0, 84.8, -83.6], [46.1, 136.4, 172.8], [67.8, -114.8, 282.4], [94.7, 25.6, 365.4], [320.1, -131.2, 143.7], [427.0, -56.5, 21.4], [263.6, -110.4, -26.0]]}

Double bonds: C1=C2, C6=O7, S10=O12

C8 [C@@H]: H21, N9, S10 clockwise seen from C6

# COC(=O)[C@@H]1C=C(Oc2ccccc2)C1

{"atoms": ["C", "O", "C", "O", "C", "C", "C", "O", "C", "C", "C", "C", "C", "C", "C", "H", "H", "H", "H", "H", "H", "H", "H", "H", "H", "H", "H"],
 "positions": [[-475.4, 16.2, -209.0], [-395.7, 70.7, -103.2], [-270.2, 22.7, -97.7], [-226.9, -58.7, -175.4], [-194.6, 80.7, 18.6], [-43.9, 84.5, 3.0], [-26.4, -5.1, 101.1], [76.8, -65.7, 162.9], [202.2, -46.3, 106.9], [304.2, -5.8, 191.7], [432.8, 8.7, 140.7], [458.3, -16.6, 6.5], [354.8, -57.4, -77.0], [225.9, -73.1, -27.2], [-171.2, -24.6, 133.2], [-571.3, 66.0, -201.8], [-428.8, 35.9, -305.2], [-486.6, -91.1, -196.3], [-242.5, 172.2, 52.7], [20.6, 137.0, -65.4], [281.9, 13.4, 295.6], [512.7, 40.2, 206.2], [558.2, -4.8, -32.9], [374.1, -77.9, -181.3], [144.9, -105.5, -90.9], [-210.4, -123.9, 111.8], [-203.3, 8.4, 231.8]]}

Double bonds: C3=O4, C6=C7
Aromatic bonds: C9:C10, C9:C14, C10:C11, C11:C12, C12:C13, C13:C14

# CP(C)Cc1cccc(Oc2ccccc2)c1

{"atoms": ["C", "P", "C", "C", "C", "C", "C", "C", "C", "O", "C", "C", "C", "C", "C", "C", "C", "H", "H", "H", "H", "H", "H", "H", "H", "H", "H", "H", "H", "H", "H", "H", "H", "H"],
 "positions": [[89.8, 226.6, 5.6], [99.0, 244.0, -176.9], [270.4, 308.8, -190.6], [133.8, 67.4, -222.4], [13.1, -19.5, -202.8], [-86.7, -26.5, -300.2], [-199.5, -104.9, -279.8], [-216.0, -176.0, -161.4], [-117.3, -168.0, -64.4], [-133.1, -243.9, 49.6], [-104.5, -184.3, 170.2], [-139.0, -52.2, 197.2], [-112.4, 0.5, 323.1], [-52.9, -77.9, 421.4], [-20.2, -210.1, 393.3], [-45.5, -263.8, 267.6], [-2.9, -91.5, -84.6], [176.3, 173.6, 46.1], [-0.7, 172.6, 33.4], [85.0, 325.8, 50.6], [300.1, 312.3, -295.4], [273.8, 410.4, -151.3], [341.7, 247.3, -135.4], [217.9, 30.8, -163.0], [164.0, 67.3, -327.3], [-75.5, 29.7, -392.0], [-275.8, -110.2, -356.2], [-303.3, -237.0, -143.3], [-186.1, 7.8, 120.7], [-139.1, 103.0, 344.2], [-32.7, -36.4, 519.0], [25.8, -271.8, 469.2], [-20.6, -366.1, 243.7], [73.3, -88.0, -7.8]]}

Aromatic bonds: C5:C6, C5:C17, C6:C7, C7:C8, C8:C9, C9:C17, C11:C12, C11:C16, C12:C13, C13:C14, C14:C15, C15:C16

# NC(=O)[C@@H]1C=CCC[C@H]1C(F)F

{"atoms": ["N", "C", "O", "C", "C", "C", "C", "C", "C", "C", "F", "F", "H", "H", "H", "H", "H", "H", "H", "H", "H", "H", "H"],
 "positions": [[-237.4, -42.9, -136.5], [-206.1, -46.8, -4.6], [-269.3, -113.4, 75.4], [-82.0, 31.6, 36.7], [-54.0, 148.6, -53.6], [64.5, 173.4, -109.7], [186.8, 91.0, -82.2], [169.7, 9.5, 45.1], [37.1, -66.0, 42.9], [24.4, -158.6, 161.8], [123.6, -252.1, 157.3], [41.8, -88.7, 277.6], [-184.8, 12.7, -201.2], [-315.0, -97.7, -168.8], [-103.1, 67.6, 137.7], [-137.0, 215.6, -72.8], [74.6, 258.9, -175.5], [207.2, 25.2, -167.2], [273.3, 156.7, -73.3], [170.9, 76.2, 131.4], [251.7, -61.1, 57.1], [34.5, -129.9, -46.0], [-71.2, -209.9, 168.0]]}

Double bonds: C2=O3, C5=C6